**Isomers, computed (isolated molecules, 298.15 K)**

**C8H9Cl (±0.19 kcal/mol)**

isomer: ΔH relative to the lowest isomer listed (kcal/mol)
C#C[C@H]1C[C@@H]1/C=C\CCl: 1.8
C#C[C@H]1C[C@H]1/C=C\CCl: 1.7
C#C[C@H]1C[C@@H]1/C=C/CCl: 0.8
C#C[C@H]1C[C@H]1/C=C/CCl: 0.0

**C4H4BrClO2 (±0.18 kcal/mol)**

O=C1OC[C@H](Cl)[C@@H]1Br: 1.9
O=C1OC[C@H](Cl)[C@H]1Br: 0.0

**C4H6BrN3O2S (±0.5 kcal/mol)**

ON[C@H](O)Cc1nc(Br)ns1: 18.3
CC[C@](O)(Br)Oc1nnsn1: 0.0

**C5H8F3NO2S (±0.5 kcal/mol)**

CSCOC(=O)[C@H](N)C(F)(F)F: 4.9
CS[C@H](N)C(=O)OCC(F)(F)F: 4.0
O[C@]1(OC(F)(F)F)CCSCN1: 0.0

**C8H16O2P2 (±0.2 kcal/mol)**

CP(C)C(=O)/C=C/[C@H](O)P(C)C: 0.6
CP(C)C(=O)/C=C\[C@H](O)P(C)C: 0.0

**C14H20N2O6S (±1 kcal/mol)**

O=C(O)[C@H]1CC[C@H]2[C@@H](CC1)[C@H](NS(=O)(=O)c1ccon1)C[C@@H]2O: 38.6
CO[C@]1(S(C)(=O)=O)CC[C@@H](C(N)=O)C[C@@H]1OC(=O)c1cc[nH]c1: 0.0

**C11H11F3O3 (±0.7 kcal/mol)**

OC(O)(C[C@H]1CO1)c1ccc(C(F)(F)F)cc1: 36.3
COc1ccc([C@H](C=O)COC(F)(F)F)cc1: 34.4
CO[C@](O)(CC=O)c1ccc(C(F)(F)F)cc1: 25.8
Cc1ccc([C@H](O)C(=O)COC(F)(F)F)cc1: 21.3
CCOc1cc(C(F)(F)F)ccc1C(=O)OC: 20.4
O=C(C[C@H](O)Oc1ccccc1)CC(F)(F)F: 20.3
CO[C@H](Cc1ccc(C(F)(F)F)cc1)C(=O)O: 13.7
O=C(O)CCOCc1ccc(C(F)(F)F)cc1: 12.3
O=C(OCC(F)(F)F)[C@H](O)Cc1ccccc1: 11.3
COC(=O)[C@H](O)Cc1ccc(C(F)(F)F)cc1: 10.1
Cc1ccc(C[C@H](OC(F)(F)F)C(=O)O)cc1: 2.4
CC(=O)O[C@H](O)Cc1ccc(C(F)(F)F)cc1: 0.0

**C14H12N4S (±0.8 kcal/mol)**

CNc1cccc(/N=N/c2cccc3cnsc23)c1: 9.7
NNc1c(Sc2ccccc2)cnc2ncccc12: 3.3
NNc1cc2cncnc2cc1Sc1ccccc1: 0.0